Conformers (computed, gas phase, atoms numbered as in the SMILES, hydrogens last, ±0.4 kJ/mol):

CC(=O)O/C=C/C(=O)OCS

conformer: shape | ΔE (kJ/mol)
1: C1-C2-O4-C5 180°; C2-O4-C5-C6 178°; C5-C6-C7-O8 -1°; C6-C7-O9-C10 179°; C7-O9-C10-S11 -78° | 0.00
2: C1-C2-O4-C5 -179°; C2-O4-C5-C6 -179°; C5-C6-C7-O8 1°; C6-C7-O9-C10 -180°; C7-O9-C10-S11 175° | 9.74
3: C1-C2-O4-C5 179°; C2-O4-C5-C6 177°; C5-C6-C7-O8 179°; C6-C7-O9-C10 179°; C7-O9-C10-S11 173° | 10.24
4: C1-C2-O4-C5 -179°; C2-O4-C5-C6 2°; C5-C6-C7-O8 0°; C6-C7-O9-C10 179°; C7-O9-C10-S11 -77° | 10.79

CC(=O)O/C=C\C(=O)OCS

1: C1-C2-O4-C5 179°; C2-O4-C5-C6 180°; C5-C6-C7-O8 -2°; C6-C7-O9-C10 179°; C7-O9-C10-S11 -78° | 0.00
2: C1-C2-O4-C5 -180°; C2-O4-C5-C6 180°; C5-C6-C7-O8 -176°; C6-C7-O9-C10 -179°; C7-O9-C10-S11 78° | 2.82
3: C1-C2-O4-C5 179°; C2-O4-C5-C6 180°; C5-C6-C7-O8 0°; C6-C7-O9-C10 177°; C7-O9-C10-S11 -79° | 4.38
4: C1-C2-O4-C5 -179°; C2-O4-C5-C6 180°; C5-C6-C7-O8 2°; C6-C7-O9-C10 177°; C7-O9-C10-S11 -79° | 4.40
5: C1-C2-O4-C5 -178°; C2-O4-C5-C6 -176°; C5-C6-C7-O8 -1°; C6-C7-O9-C10 -179°; C7-O9-C10-S11 -176° | 9.74

CNCC(=O)c1cnnnc1[C@H](S)NC[C@H]1CCC[C@@H]1C(=O)OC

1: C1-N2-C3-C4 83°; N2-C3-C4-O5 -134°; C3-C4-C6-C7 -122°; N10-C11-C12-S13 79°; C11-C12-S13-H33 -49° | 0.00
2: C1-N2-C3-C4 74°; N2-C3-C4-O5 9°; C3-C4-C6-C7 -51°; N10-C11-C12-S13 105°; C11-C12-S13-H33 171° | 6.69
3: C1-N2-C3-C4 -84°; N2-C3-C4-O5 -105°; C3-C4-C6-C7 26°; N10-C11-C12-S13 22°; C11-C12-S13-H33 160°; hydrogen bond N2-H···O22 2.07 Å | 7.08
4: C1-N2-C3-C4 177°; N2-C3-C4-O5 93°; C3-C4-C6-C7 43°; N10-C11-C12-S13 -129°; C11-C12-S13-H33 98°; hydrogen bond N14-H···O5 2.12 Å | 9.33
5: C1-N2-C3-C4 -179°; N2-C3-C4-O5 -74°; C3-C4-C6-C7 -115°; N10-C11-C12-S13 -30°; C11-C12-S13-H33 31°; hydrogen bond N14-H···O22 2.09 Å | 9.56

C[C@H]1CC[C@H](Oc2cc(C(N)=O)cc([C@H](C)O)c2)C1

1: C4-C5-O6-C7 168°; C5-O6-C7-C8 0°; C8-C9-C10-N11 166°; C9-C10-N11-H30 -173°; C13-C14-C15-C16 76° | 0.00
2: C4-C5-O6-C7 73°; C5-O6-C7-C8 2°; C8-C9-C10-N11 162°; C9-C10-N11-H30 -21°; C13-C14-C15-C16 -94° | 0.44
3: C4-C5-O6-C7 170°; C5-O6-C7-C8 -3°; C8-C9-C10-N11 -164°; C9-C10-N11-H30 172°; C13-C14-C15-C16 -103° | 1.33
4: C4-C5-O6-C7 77°; C5-O6-C7-C8 -177°; C8-C9-C10-N11 -21°; C9-C10-N11-H30 -172°; C13-C14-C15-C16 -105° | 4.35
5: C4-C5-O6-C7 168°; C5-O6-C7-C8 -180°; C8-C9-C10-N11 -166°; C9-C10-N11-H30 18°; C13-C14-C15-C16 81° | 4.46